## Calculated effects of one substituent (gas phase, 298.15 K, machine-learned potential, ±2 kJ/mol)

### Bond dissociation enthalpy

| substituent | molecule | product | bond dissociation enthalpy (kJ/mol) |
| --- | --- | --- | --- |
| H | CC(=O)C(O)c1ccc(C)cc1 | C[C]=O + Cc1ccc([CH]O)cc1 | 295 |
| allyl | C=CCCC(=O)C(O)c1ccc(C)cc1 | C=CCC[C]=O + Cc1ccc([CH]O)cc1 | 297 |
| acetyl | CC(=O)CC(=O)C(O)c1ccc(C)cc1 | CC(=O)C[C]=O + Cc1ccc([CH]O)cc1 | 299 |
| propynyl | CC#CCC(=O)C(O)c1ccc(C)cc1 | CC#CC[C]=O + Cc1ccc([CH]O)cc1 | 300 |
| hydroxy | Cc1ccc(C(O)C(=O)CO)cc1 | Cc1ccc([CH]O)cc1 + O=[C]CO | 302 |

### Proton affinity

| substituent | molecule | product | proton affinity (kJ/mol) |
| --- | --- | --- | --- |
| chloro | O=CC1CCN(Cl)CC1 | O=CC1CC[NH+](Cl)CC1 | 884 |
| mercapto | O=CC1CCN(S)CC1 | O=CC1CC[NH+](S)CC1 | 904 |
| amino | NN1CCC(C=O)CC1 | N[NH+]1CCC(C=O)CC1 | 940 |
| acetamido | CC(=O)NN1CCC(C=O)CC1 | CC(=O)N[NH+]1CCC(C=O)CC1 | 942 |
| tert-butyl | CC(C)(C)N1CCC(C=O)CC1 | CC(C)(C)[NH+]1CCC(C=O)CC1 | 986 |